Proton affinities, computed (gas phase, 298.15 K, ±0.5 kcal/mol)

CSC(C)CO:

ion formed: atom, proton affinity (kcal/mol)
- C[SH+]C(C)CO: S, 206.1
- CSC(C)C[OH2+]: O, 197.3

CSC(CO)CC(F)(F)F:

- C[SH+]C(CO)CC(F)(F)F: S, 202.1